Calculated conformers (gas phase, atoms numbered as in the SMILES, hydrogens last, from a machine-learned potential, ±0.1 kcal/mol)

CC[C@H]1C[C@H](/N=N/c2nsnc2[N+](=O)[O-])CS1:

conformer: shape, energy above the lowest (kcal/mol)
- 1: C1-C2-C3-C4 179°; C4-C5-N6-N7 120°; N6-N7-C8-N9 -148°; N11-C12-N13-O14 57°, 0.00
- 2: C1-C2-C3-C4 67°; C4-C5-N6-N7 119°; N6-N7-C8-N9 -146°; N11-C12-N13-O14 -123°, 0.31
- 3: C1-C2-C3-C4 180°; C4-C5-N6-N7 126°; N6-N7-C8-N9 150°; N11-C12-N13-O14 -59°, 0.88
- 4: C1-C2-C3-C4 72°; C4-C5-N6-N7 118°; N6-N7-C8-N9 -147°; N11-C12-N13-O14 56°, 1.42

CC(=O)C1=C[C@H]2CC[C@@H]1C2:

- 1: C1-C2-C4-C5 9°, 0.00
- 2: C1-C2-C4-C5 -167°, 1.96

C#CCC[C@H](F)Cc1ccccc1:

- 1: C2-C3-C4-C5 -65°; C3-C4-C5-F6 -63°; C4-C5-C7-C8 51°; C5-C7-C8-C9 -103°, 0.00
- 2: C2-C3-C4-C5 179°; C3-C4-C5-F6 -60°; C4-C5-C7-C8 -68°; C5-C7-C8-C9 -76°, 0.16
- 3: C2-C3-C4-C5 -64°; C3-C4-C5-F6 -60°; C4-C5-C7-C8 -176°; C5-C7-C8-C9 97°, 0.29
- 4: C2-C3-C4-C5 56°; C3-C4-C5-F6 -179°; C4-C5-C7-C8 48°; C5-C7-C8-C9 -116°, 0.46

N#Cc1ccc(/C=C\C(=O)C[C@H]2CO2)cc1:

- 1: C5-C6-C7-C8 -144°; C7-C8-C9-O10 -124°; C8-C9-C11-C12 -165°; C9-C11-C12-C13 106°, 0.00
- 2: C5-C6-C7-C8 -144°; C7-C8-C9-O10 -124°; C8-C9-C11-C12 -170°; C9-C11-C12-C13 102°, 0.00
- 3: C5-C6-C7-C8 148°; C7-C8-C9-O10 5°; C8-C9-C11-C12 62°; C9-C11-C12-C13 -150°, 0.08
- 4: C5-C6-C7-C8 -142°; C7-C8-C9-O10 -138°; C8-C9-C11-C12 107°; C9-C11-C12-C13 -147°, 0.34
- 5: C5-C6-C7-C8 50°; C7-C8-C9-O10 -143°; C8-C9-C11-C12 60°; C9-C11-C12-C13 -152°, 0.38

N=C(Cl)Cc1cccs1:

- 1: N1-C2-C4-C5 -117°; C2-C4-C5-C6 -113°, 0.00
- 2: N1-C2-C4-C5 0°; C2-C4-C5-C6 -94°, 1.45
- 3: N1-C2-C4-C5 -115°; C2-C4-C5-C6 -113°, 3.39

CC(=O)N/C=C/C=N:

- 1: C1-C2-N4-C5 178°; C2-N4-C5-C6 180°; C5-C6-C7-N8 -180°, 0.00
- 2: C1-C2-N4-C5 -178°; C2-N4-C5-C6 180°; C5-C6-C7-N8 -180°, 1.21
- 3: C1-C2-N4-C5 0°; C2-N4-C5-C6 -180°; C5-C6-C7-N8 -180°, 1.60
- 4: C1-C2-N4-C5 0°; C2-N4-C5-C6 180°; C5-C6-C7-N8 180°, 2.51
- 5: C1-C2-N4-C5 -178°; C2-N4-C5-C6 -1°; C5-C6-C7-N8 179°, 2.76